Geometry (calculated, gas phase, Å, at the energy minimum)

35
C11H21NO2
H -3.0920 -1.8166 1.5742
H 0.5569 -0.6565 -2.5700
H 0.8125 -2.4099 -0.0862
H -0.8270 0.9020 2.4586
C -2.3828 -1.6631 0.7602
C -0.2438 -0.5483 0.0848
O 1.0144 3.0998 0.3126
C 0.8159 2.8061 -0.8433
C 1.1412 -1.2671 -1.8782
H -0.1431 -2.7501 1.8831
H -1.0829 -1.9757 3.1540
H 0.0679 4.7007 -1.4463
C -1.6344 0.3663 1.9589
H 2.6138 1.2226 0.0177
H -0.8611 3.3098 -2.0380
H -2.0989 1.0422 1.2381
H 0.6835 3.6906 -2.7857
N 0.9268 0.1958 0.5536
H -0.8582 0.0776 -0.5841
H -2.8888 -1.0942 -0.0224
H 0.4743 -1.2937 2.6648
H 2.9006 -0.0242 -2.1487
H 1.5176 -2.1212 -2.4418
H -2.1251 -2.6420 0.3587
H -0.6007 -2.2902 -1.1355
C -1.1525 -0.9173 1.2770
C 0.1393 3.6951 -1.8451
C -0.4270 -1.7854 2.3030
C 0.2476 -1.7366 -0.7349
C 1.8025 0.6758 -0.4568
C 2.3038 -0.4443 -1.3402
H -2.3762 0.1265 2.7214
O 1.1578 1.6308 -1.3835
H 2.9537 -1.0725 -0.7293
H 0.6646 0.9673 1.1497
SMILES: CC(=O)O[C@@H]1CCC[C@@H](C(C)(C)C)N1